**Bond lengths and angles (computed, gas phase, atoms numbered as in the SMILES, hydrogens last)**

**C#C[C@]1([N+](=O)[O-])C[C@@H](C#N)C[C@@H](C(N)=O)c2snnc21**

bond: length (Å)
- C1#C2: 1.203
- C2-C3: 1.458
- C3-N4: 1.549
- N4=O5: 1.221
- N4-O6: 1.211
- C3-C7: 1.540
- C7-C8: 1.540
- C8-C9: 1.465
- C9#N10: 1.156
- C8-C11: 1.541
- C11-C12: 1.536
- C12-C13: 1.544
- C13-N14: 1.351
- C13=O15: 1.214
- C12-C16: 1.499
- C16:S17: 1.695
- S17:N18: 1.684
- N18:N19: 1.281
- N19:C20: 1.368
- C20-C3: 1.501
- C20:C16: 1.375

angle: value (degrees)
- C1-C2-C3: 176.1
- C2-C3-N4: 108.4
- C2-C3-C7: 109.9
- C2-C3-C20: 110.6
- N4-C3-C7: 105.0
- N4-C3-C20: 108.6
- C7-C3-C20: 114.0
- C3-N4-O5: 117.1
- C3-N4-O6: 116.7
- O5-N4-O6: 126.1
- C3-C7-C8: 110.2
- C7-C8-C9: 110.6
- C7-C8-C11: 114.0
- C9-C8-C11: 108.9

**FCBr**

bond: length (Å)
- F1-C2: 1.357
- C2-Br3: 1.929

angle: value (degrees)
- F1-C2-Br3: 110.2